## Proton affinities of O=C(CCO)Cc1cccs1, calculated (isolated molecules, 298.15 K, ±2 kJ/mol)

ion formed            atom  proton affinity (kJ/mol)
OCCC(=[OH+])Cc1cccs1  O     873